Calculated bond lengths and angles (isolated molecules, atoms numbered as in the SMILES, hydrogens last)

CCOCc1cccc2cc(N)ccc12:

bond,length (Å)
C1-C2,1.509
C2-O3,1.416
O3-C4,1.416
C4-C5,1.507
C5:C6,1.374
C6:C7,1.412
C7:C8,1.369
C8:C9,1.419
C9:C10,1.414
C10:C11,1.375
C11-N12,1.397
C11:C13,1.417
C13:C14,1.369
C14:C15,1.419
C15:C5,1.425
C15:C9,1.420
C1-H16,1.088
C1-H17,1.088
C1-H18,1.089
C2-H19,1.097
C2-H20,1.094
C4-H21,1.090
C4-H22,1.096
C6-H23,1.083
C7-H24,1.081
C8-H25,1.082
C10-H26,1.084
N12-H27,1.006
N12-H28,1.006
C13-H29,1.083
C14-H30,1.080

angle,value (degrees)
C1-C2-O3,108.0
C2-O3-C4,112.7
O3-C4-C5,113.9
C4-C5-C6,120.0
C4-C5-C15,120.5
C6-C5-C15,119.5
C5-C6-C7,121.1
C6-C7-C8,120.2
C7-C8-C9,120.6
C8-C9-C10,121.1
C8-C9-C15,119.1
C10-C9-C15,119.9
C9-C10-C11,121.0
C10-C11-N12,121.9

CCc1cocc1C:

bond,length (Å)
C1-C2,1.528
C2-C3,1.494
C3:C4,1.356
C4:O5,1.360
O5:C6,1.360
C6:C7,1.355
C7-C8,1.492
C7:C3,1.443
C1-H9,1.089
C1-H10,1.089
C1-H11,1.089
C2-H12,1.092
C2-H13,1.091
C4-H14,1.075
C6-H15,1.075
C8-H16,1.088
C8-H17,1.090
C8-H18,1.090

angle,value (degrees)
C1-C2-C3,112.8
C2-C3-C4,127.4
C2-C3-C7,127.0
C4-C3-C7,105.6
C3-C4-O5,111.3
C4-O5-C6,106.1
O5-C6-C7,111.3
C6-C7-C8,127.2
C6-C7-C3,105.7
C8-C7-C3,127.1

CO[C@@H]1C[C@@](O)(CCO)CC[C@H]1[Si](C)(C)C:

bond,length (Å)
C1-O2,1.416
O2-C3,1.439
C3-C4,1.529
C4-C5,1.530
C5-O6,1.439
C5-C7,1.526
C7-C8,1.521
C8-O9,1.415
C5-C10,1.529
C10-C11,1.523
C11-C12,1.536
C12-Si13,1.896
Si13-C14,1.874
Si13-C15,1.871
Si13-C16,1.869
C12-C3,1.523
C1-H17,1.092
C1-H18,1.093
C1-H19,1.086
C3-H20,1.097
C4-H21,1.091
C4-H22,1.090
O6-H23,0.968
C7-H24,1.093
C7-H25,1.093
C8-H26,1.096
C8-H27,1.090
O9-H28,0.965
C10-H29,1.094
C10-H30,1.091
C11-H31,1.091
C11-H32,1.092
C12-H33,1.098
C14-H34,1.090
C14-H35,1.092
C14-H36,1.091
C15-H37,1.091
C15-H38,1.091
C15-H39,1.091
C16-H40,1.091
C16-H41,1.091
C16-H42,1.091

angle,value (degrees)
C1-O2-C3,113.5
O2-C3-C4,110.6
O2-C3-C12,106.9
C4-C3-C12,112.5
C3-C4-C5,112.9
C4-C5-O6,109.4
C4-C5-C7,112.1
C4-C5-C10,109.9
O6-C5-C7,106.2
O6-C5-C10,109.3
C7-C5-C10,109.7
C5-C7-C8,115.6
C7-C8-O9,113.2
C5-C10-C11,112.1

CO[C@@H]1C[C@](O)(CCO)CC[C@@H]1[Si](C)(C)C:

bond,length (Å)
C1-O2,1.410
O2-C3,1.425
C3-C4,1.520
C4-C5,1.530
C5-O6,1.429
C5-C7,1.532
C7-C8,1.514
C8-O9,1.430
C5-C10,1.525
C10-C11,1.522
C11-C12,1.538
C12-Si13,1.902
Si13-C14,1.874
Si13-C15,1.874
Si13-C16,1.871
C12-C3,1.532
C1-H17,1.094
C1-H18,1.087
C1-H19,1.093
C3-H20,1.097
C4-H21,1.091
C4-H22,1.091
O6-H23,0.964
C7-H24,1.092
C7-H25,1.093
C8-H26,1.092
C8-H27,1.092
O9-H28,0.958
C10-H29,1.092
C10-H30,1.094
C11-H31,1.090
C11-H32,1.092
C12-H33,1.098
C14-H34,1.092
C14-H35,1.092
C14-H36,1.091
C15-H37,1.093
C15-H38,1.091
C15-H39,1.090
C16-H40,1.090
C16-H41,1.091
C16-H42,1.092

angle,value (degrees)
C1-O2-C3,112.9
O2-C3-C4,106.3
O2-C3-C12,112.5
C4-C3-C12,112.8
C3-C4-C5,112.7
C4-C5-O6,109.9
C4-C5-C7,111.6
C4-C5-C10,109.9
O6-C5-C7,110.1
O6-C5-C10,105.8
C7-C5-C10,109.3
C5-C7-C8,115.5
C7-C8-O9,108.5
C5-C10-C11,111.6